Proton affinities of CN(C)C1=CCC1 (calculated, gas phase, 298.15 K, ±1.8 kJ/mol)

ion formed: atom | proton affinity (kJ/mol)
C[NH+](C)C1=CCC1: N | 922